# Reaction energies (calculated, gas phase, 298.15 K, from a machine-learned potential, ±4 kJ/mol)

reaction: type | ΔH (kJ/mol) | ΔG (kJ/mol) | log10 K
CN(Cc1cnncn1)C(C)(C)C + chlorine, ClCl ⇌ CN(Cc1cnncn1)C(C)(C)CCl + hydrogen chloride, Cl: chlorination of a saturated carbon | -116 | -112 | 19.6
CN(Cc1cnncn1)C(C)(C)C + chlorine, ClCl ⇌ CN(Cc1ncnnc1Cl)C(C)(C)C + hydrogen chloride, Cl: chlorination of the aromatic ring | -115 | -110 | 19.3
CN(Cc1cnncn1)C(C)(C)C + nitric acid, O[N+](=O)[O-] ⇌ CN(Cc1ncnnc1[N+](=O)[O-])C(C)(C)C + water, O: nitration of the aromatic ring with nitric acid | -101 | -92 | 16.1
CN(Cc1cnncn1)C(C)(C)C + methane, C ⇌ CN(C)C(C)(C)C + Cc1cnncn1: exchange of groups with methane | 19 | 5 | -0.9
CN(Cc1cnncn1)C(C)(C)C + chlorine, ClCl ⇌ CN(Cc1cnnc(Cl)n1)C(C)(C)C + hydrogen chloride, Cl: chlorination of the aromatic ring | -121 | -117 | 20.6
CN(Cc1cnncn1)C(C)(C)C + nitric acid, O[N+](=O)[O-] ⇌ CN(Cc1cnnc([N+](=O)[O-])n1)C(C)(C)C + water, O: nitration of the aromatic ring with nitric acid | -97 | -91 | 15.9
CN(Cc1cnncn1)C(C)(C)C + chlorine, ClCl ⇌ CC(C)(C)N(CCl)Cc1cnncn1 + hydrogen chloride, Cl: chlorination of a saturated carbon | -140 | -137 | 23.9
CN(Cc1nn[nH]n1)C(=O)Oc1cccc2c1NCOC2 + chlorine, ClCl ⇌ CN(Cc1nn[nH]n1)C(=O)Oc1cc(Cl)cc2c1NCOC2 + hydrogen chloride, Cl: chlorination of the aromatic ring | -122 | -118 | 20.7
CN(Cc1nn[nH]n1)C(=O)Oc1cccc2c1NCOC2 + nitric acid, O[N+](=O)[O-] ⇌ CN(Cc1nn[nH]n1)C(=O)Oc1ccc([N+](=O)[O-])c2c1NCOC2 + water, O: nitration of the aromatic ring with nitric acid | -127 | -119 | 20.9
CN(Cc1nn[nH]n1)C(=O)Oc1cccc2c1NCOC2 + chlorine, ClCl ⇌ CN(Cc1nn[nH]n1)C(=O)Oc1cccc2c1NC(Cl)OC2 + hydrogen chloride, Cl: chlorination of a saturated carbon | -152 | -149 | 26.1
CN(Cc1nn[nH]n1)C(=O)Oc1cccc2c1NCOC2 + water, O ⇌ CN(Cc1nn[nH]n1)C(=O)O + Oc1cccc2c1NCOC2: hydrolysis of the C(=O)-O bond | -2 | -11 | 2.0
CN(Cc1nn[nH]n1)C(=O)Oc1cccc2c1NCOC2 + chlorine, ClCl ⇌ CN(Cc1nn[nH]n1)C(=O)Oc1c(Cl)ccc2c1NCOC2 + hydrogen chloride, Cl: chlorination of the aromatic ring | -118 | -116 | 20.2
CN(Cc1nn[nH]n1)C(=O)Oc1cccc2c1NCOC2 + nitric acid, O[N+](=O)[O-] ⇌ CN(Cc1nn[nH]n1)C(=O)Oc1cc([N+](=O)[O-])cc2c1NCOC2 + water, O: nitration of the aromatic ring with nitric acid | -136 | -128 | 22.4
CN(Cc1nn[nH]n1)C(=O)Oc1cccc2c1NCOC2 + chlorine, ClCl ⇌ CN(C(=O)Oc1cccc2c1NCOC2)C(Cl)c1nn[nH]n1 + hydrogen chloride, Cl: chlorination of a saturated carbon | -107 | -103 | 18.1
CN(Cc1nn[nH]n1)C(=O)Oc1cccc2c1NCOC2 + water, O ⇌ CNCc1nn[nH]n1 + O=C(O)Oc1cccc2c1NCOC2: hydrolysis of the C(=O)-N bond | 46 | 37 | -6.5
CN(N)c1ccccc1C(O)(OC(F)(F)F)C(=O)O + nitric acid, O[N+](=O)[O-] ⇌ CN(N)c1c([N+](=O)[O-])cccc1C(O)(OC(F)(F)F)C(=O)O + water, O: nitration of the aromatic ring with nitric acid | -100 | -92 | 16.1
CN(N)c1ccccc1C(O)(OC(F)(F)F)C(=O)O + methylamine, CN ⇌ CNC(=O)C(O)(OC(F)(F)F)c1ccccc1N(C)N + water, O: condensation of the acid with methylamine | -48 | -46 | 8.1
CN(N)c1ccccc1C(O)(OC(F)(F)F)C(=O)O + chlorine, ClCl ⇌ CN(N)c1c(Cl)cccc1C(O)(OC(F)(F)F)C(=O)O + hydrogen chloride, Cl: chlorination of the aromatic ring | -114 | -110 | 19.2
CN(N)c1ccccc1C(O)(OC(F)(F)F)C(=O)O + methanol, CO ⇌ COC(=O)C(O)(OC(F)(F)F)c1ccccc1N(C)N + water, O: esterification with methanol | -23 | -18 | 3.2
CN(N)c1ccccc1C(O)(OC(F)(F)F)C(=O)O ⇌ CN(N)c1ccccc1C(O)OC(F)(F)F + carbon dioxide, O=C=O: loss of carbon dioxide | -49 | -99 | 17.3
CN(N)c1ccccc1C(O)(OC(F)(F)F)C(=O)O + methane, C ⇌ Cc1ccccc1N(C)N + O=C(O)C(O)OC(F)(F)F: exchange of groups with methane | 20 | 4 | -0.7
CN(N)c1ccccc1C(O)(OC(F)(F)F)C(=O)O + nitric acid, O[N+](=O)[O-] ⇌ CN(N)c1cccc([N+](=O)[O-])c1C(O)(OC(F)(F)F)C(=O)O + water, O: nitration of the aromatic ring with nitric acid | -105 | -93 | 16.2
CN(N)c1ccccc1C(O)(OC(F)(F)F)C(=O)O + chlorine, ClCl ⇌ NN(CCl)c1ccccc1C(O)(OC(F)(F)F)C(=O)O + hydrogen chloride, Cl: chlorination of a saturated carbon | -135 | -128 | 22.5
CN(N)c1ccn[nH]1 + chlorine, ClCl ⇌ CN(N)c1cc(Cl)n[nH]1 + hydrogen chloride, Cl: chlorination of the aromatic ring | -119 | -117 | 20.6
CN(N)c1ccn[nH]1 + chlorine, ClCl ⇌ CN(N)c1[nH]ncc1Cl + hydrogen chloride, Cl: chlorination of the aromatic ring | -105 | -103 | 18.0
CN(N)c1ccn[nH]1 + nitric acid, O[N+](=O)[O-] ⇌ CN(N)c1[nH]ncc1[N+](=O)[O-] + water, O: nitration of the aromatic ring with nitric acid | -112 | -105 | 18.4
CN(N)c1ccn[nH]1 + nitric acid, O[N+](=O)[O-] ⇌ CN(N)c1cc([N+](=O)[O-])n[nH]1 + water, O: nitration of the aromatic ring with nitric acid | -118 | -113 | 19.7
CN(N)c1ccn[nH]1 + chlorine, ClCl ⇌ NN(CCl)c1ccn[nH]1 + hydrogen chloride, Cl: chlorination of a saturated carbon | -134 | -132 | 23.1
CN(N)c1nnsc1Br + chlorine, ClCl ⇌ NN(CCl)c1nnsc1Br + hydrogen chloride, Cl: chlorination of a saturated carbon | -131 | -126 | 22.1
CN(N)c1nnsc1Br + hydrogen chloride, Cl ⇌ CN(N)c1nnsc1Cl + hydrogen bromide, Br: exchange of bromine for chlorine | 9 | 9 | -1.5